**Tautomers (computed, isolated molecules, 298.15 K, ±0.5 kcal/mol)**

tautomer A: tautomer B, ΔH (A to B) (kcal/mol), ΔG (A to B) (kcal/mol)
CSCN=C(O)NCCO: CSCNC(=O)NCCO, -15.4, -15.2
CSCNC(O)=NCCO: CSCNC(=O)NCCO, -15.2, -15.5
CC(C)(C)c1coc(=N)[nH]1: CC(C)(C)c1coc(N)n1, -10.1, -9.5
COC(O)=CC(C)(C)N(C)C: COC(=O)CC(C)(C)N(C)C, -19.0, -19.8